**Reaction enthalpies from bond strengths, computed (gas phase, 298.15 K, bond dissociation enthalpies in kJ/mol, machine-learned potential, ±2 kJ/mol)**

COP(=O)(O)OCN + ammonia (N) → hydrazine (NN) + COP(=O)(O)OC; broken N-C in COP(=O)(O)OCN 386, N-H in ammonia (N) 449; formed N-N in hydrazine (NN) 274, C-H in COP(=O)(O)OC 419; ΔH 835 - 693 = 142 kJ/mol

COP(=O)(OC)OCN + methane (C) → ethane (CC) + COP(=O)(O)OCN; broken C-O in COP(=O)(OC)OCN 379, C-H in methane (C) 438; formed C-C in ethane (CC) 377, O-H in COP(=O)(O)OCN 475; ΔH 817 - 852 = -35 kJ/mol